**Proton affinities of CC(C)(C)CCc1ccnnc1C(N)=O, calculated (isolated molecules, 298.15 K, machine-learned potential, ±0.03 eV)**

| ion formed | atom | proton affinity (eV) |
| --- | --- | --- |
| CC(C)(C)CCc1ccn[nH+]c1C(N)=O | N | 9.583 |
| CC(C)(C)CCc1cc[nH+]nc1C(N)=O | N | 9.543 |
| CC(C)(C)CCc1ccnnc1C(N)=[OH+] | O | 9.252 |